**Isomers (calculated, gas phase, 298.15 K)**

C10H10ClF (±0.2 kcal/mol):

isomer                relative enthalpy (kcal/mol)
FCc1cccc(/C=C/CCl)c1  0.0
FCc1cccc(/C=C\CCl)c1  1.3

C11H10ClNO (±0.2 kcal/mol):

isomer                              relative enthalpy (kcal/mol)
N#C[C@@H](Cc1ccc(Cl)cc1)[C@H]1CO1   0.0
N#C[C@@H](Cc1ccc(Cl)cc1)[C@@H]1CO1  0.4

C11H19BrO (±0.2 kcal/mol):

isomer                                  relative enthalpy (kcal/mol)
CC(C)(C)[C@@H]1C[C@@H](Br)CC[C@@H]1C=O  0.8
CC(C)(C)[C@@H]1C[C@H](Br)CC[C@@H]1C=O   1.1
CC(C)(C)[C@@H]1C[C@@H](Br)CC[C@H]1C=O   0.0
CC(C)(C)[C@@H]1C[C@H](Br)CC[C@H]1C=O    0.1

C13H11NO3 (±0.3 kcal/mol):

isomer                               relative enthalpy (kcal/mol)
O=[N+]([O-])c1ccc(C/C=C/c2ccco2)cc1  0.0
O=[N+]([O-])c1ccc(C/C=C\c2ccco2)cc1  1.4

C7H11F3OS (±0.2 kcal/mol):

isomer                                 relative enthalpy (kcal/mol)
C[S@@](=O)[C@@H]1CC[C@H](C(F)(F)F)C1   0.9
C[S@@](=O)[C@H]1CC[C@H](C(F)(F)F)C1    0.2
C[S@@](=O)[C@H]1CC[C@@H](C(F)(F)F)C1   0.6
C[S@@](=O)[C@@H]1CC[C@@H](C(F)(F)F)C1  0.0

C3H4ClNO (±0.3 kcal/mol):

isomer             relative enthalpy (kcal/mol)
N#C[C@@H](Cl)CO    7.8
O=C1C[C@@H](Cl)N1  0.0
O=C1NC[C@@H]1Cl    5.0

C6H10N2O2 (±0.5 kcal/mol):

isomer          relative enthalpy (kcal/mol)
CCCOC(=O)NCC#N  0.0
CC#CNC(=O)NCCO  32.7

C6H11NO (±0.18 kcal/mol):

isomer         relative enthalpy (kcal/mol)
OC/C=N/CC1CC1  0.0
OC/C=N\CC1CC1  6.9